Computed positions (Å) and forces (eV/Å, ±0.009), distorted molecules. Atoms in the order of the SMILES, hydrogens last

# CC(C)(C)C(=O)C[C@H]1CO1

Energy above the relaxed shape: 0.258 eV

atom x y z Fx Fy Fz
C1 -2.630 0.357 -0.156 -0.005 0.020 0.024
C2 -1.126 0.597 -0.158 -0.025 0.005 -0.010
C3 -0.659 0.999 1.246 0.005 -0.006 -0.001
C4 -0.780 1.705 -1.157 -0.014 -0.012 -0.005
C5 -0.403 -0.683 -0.553 0.093 0.005 -0.011
O6 -0.990 -1.722 -0.761 -0.037 -0.009 0.006
C7 1.116 -0.663 -0.677 -0.061 -0.023 -0.373
C8 1.726 -1.686 0.239 -0.656 -1.155 -3.335
C9 3.078 -1.519 0.760 1.252 -0.339 -0.963
O10 1.922 -1.287 1.479 -0.466 1.561 4.883
H11 -2.897 -0.445 0.530 0.003 0.003 0.001
H12 -2.983 0.075 -1.147 0.004 -0.006 -0.008
H13 -3.144 1.268 0.152 0.005 -0.012 -0.007
H14 -0.896 0.223 1.973 -0.015 -0.001 0.000
H15 0.414 1.176 1.288 0.002 0.006 -0.004
H16 -1.169 1.916 1.543 0.002 0.006 0.009
H17 -1.319 2.613 -0.887 -0.005 0.009 0.002
H18 0.283 1.940 -1.160 0.012 0.004 -0.001
H19 -1.075 1.428 -2.170 -0.001 -0.003 0.009
H20 1.351 -0.924 -1.711 -0.037 0.044 -0.016
H21 1.545 0.313 -0.461 0.007 -0.013 0.017
H22 1.317 -2.686 0.157 0.006 -0.117 -0.299
H23 3.656 -2.388 1.047 -0.035 0.007 0.050
H24 3.647 -0.642 0.476 -0.031 0.029 0.033

# C=C(C)CC(=S)OCc1ccco1

Energy above the relaxed shape: 1.708 eV

atom x y z Fx Fy Fz
C1 0.163 3.232 1.487 2.660 -1.608 -4.069
C2 0.698 2.058 0.952 -1.225 2.292 -0.646
C3 0.573 0.745 1.619 4.244 0.301 2.906
C4 1.303 2.051 -0.456 -1.911 -0.703 0.099
C5 0.529 1.029 -1.329 -1.797 2.147 -0.444
S6 -0.897 1.389 -2.140 1.095 -0.047 0.573
O7 1.072 -0.130 -1.295 2.375 -1.101 0.313
C8 0.534 -1.288 -1.955 -2.477 1.212 2.133
C9 -0.373 -1.900 -0.944 -3.272 0.723 -1.219
C10 -1.791 -1.799 -0.860 3.745 -2.621 3.599
C11 -2.065 -2.606 0.375 1.929 -0.296 -1.664
C12 -0.837 -3.183 0.776 -4.056 5.027 -4.704
O13 0.155 -2.653 0.024 0.546 -0.593 -0.278
H14 -0.186 3.175 2.444 -1.120 0.315 2.265
H15 0.265 4.189 0.901 -0.284 -1.150 0.972
H16 -0.045 0.008 1.228 -1.148 -1.070 -1.124
H17 0.274 0.957 2.659 -0.078 -0.371 -0.295
H18 1.701 0.246 1.746 -2.787 1.100 -0.491
H19 1.186 3.025 -0.899 0.147 0.255 -0.196
H20 2.313 1.721 -0.432 0.980 -0.133 0.073
H21 -0.073 -0.910 -2.758 0.114 -0.341 -0.758
H22 1.308 -1.953 -2.119 1.737 -0.814 -0.904
H23 -2.457 -1.255 -1.445 -0.761 0.739 -0.851
H24 -3.048 -2.817 0.736 -0.167 -0.141 0.371
H25 -0.557 -3.703 1.539 1.510 -3.121 4.338

# N#C[C@](O)(C[C@@H]1CO1)C(N)=O

Energy above the relaxed shape: 0.510 eV

atom x y z Fx Fy Fz
N1 1.016 2.161 -1.880 -0.630 -0.488 0.798
C2 0.358 1.536 -1.147 0.653 0.359 -1.270
C3 -0.401 0.632 -0.262 -0.824 1.022 0.608
O4 -0.312 1.152 1.046 0.802 -0.296 0.975
C5 0.120 -0.767 -0.328 -2.222 -1.663 -0.354
C6 1.549 -0.848 -0.045 0.773 -0.524 -2.258
C7 2.103 -1.777 0.909 -0.201 -2.239 0.252
O8 1.967 -0.444 1.203 0.310 2.508 2.130
C9 -1.899 0.657 -0.697 -1.087 0.112 -2.157
N10 -2.771 1.245 0.193 0.497 -2.138 -3.826
O11 -2.212 0.237 -1.842 0.674 0.816 3.030
H12 0.517 0.806 1.473 -1.074 0.393 -0.636
H13 -0.475 -1.365 0.439 0.675 0.686 -0.912
H14 -0.160 -1.149 -1.346 0.489 0.104 0.895
H15 2.200 -0.542 -0.856 0.029 0.158 0.010
H16 1.410 -2.438 1.434 0.276 0.074 -0.097
H17 3.118 -2.118 0.810 0.194 -0.148 -0.067
H18 -2.425 1.580 1.008 0.910 1.129 2.769
H19 -3.726 1.297 -0.093 -0.243 0.132 0.109

# Nc1ccc(-c2cnn[nH]2)cc1

Energy above the relaxed shape: 4.350 eV

atom x y z Fx Fy Fz
N1 -2.968 1.350 1.745 4.729 12.531 1.403
C2 -1.952 0.931 1.087 6.795 -3.301 -4.144
C3 -1.850 -0.490 0.778 3.809 2.070 -0.710
C4 -0.630 -1.018 0.197 -2.231 4.767 0.708
C5 0.347 -0.090 -0.247 2.690 -3.425 -0.695
C6 1.597 -0.793 -0.783 2.236 1.084 -3.637
C7 2.535 -0.287 -1.970 -3.679 -1.389 5.454
N8 3.511 -1.149 -2.159 -1.928 -0.601 0.758
N9 3.215 -2.176 -1.450 1.972 -5.024 1.776
N10 2.137 -2.081 -0.565 1.553 9.639 -6.441
C11 0.353 1.299 -0.082 -1.715 -1.113 2.115
C12 -0.770 1.741 0.665 -1.241 0.638 -0.212
H13 -3.669 0.849 1.755 -8.838 -5.860 0.261
H14 -3.146 2.477 1.600 0.230 -4.128 0.800
H15 -2.474 -1.173 1.224 -1.848 -1.321 0.734
H16 -0.537 -2.041 0.061 0.287 -1.663 -0.311
H17 2.557 0.698 -2.229 -0.015 2.348 -1.145
H18 1.748 -2.662 0.027 -1.378 -4.419 3.253
H19 1.275 1.902 -0.194 -1.004 -0.384 -0.257
H20 -0.761 2.825 0.851 -0.425 -0.450 0.291

# CN(C)/C=N\CC(N)=O

Energy above the relaxed shape: 8.195 eV

atom x y z Fx Fy Fz
C1 -1.945 0.256 -0.443 -4.167 -13.731 4.248
N2 -1.242 0.376 0.685 -5.055 3.523 6.853
C3 -2.217 1.359 1.660 5.996 -0.187 0.320
C4 -0.049 0.588 1.078 6.865 -5.587 -8.054
N5 1.119 0.072 0.493 -4.476 -0.711 -0.375
C6 0.883 -0.950 -0.777 2.365 4.811 -1.884
C7 2.374 -1.100 -1.336 -7.414 -5.562 -4.053
N8 3.224 -0.718 -0.494 7.797 -9.410 -18.904
O9 2.419 -1.889 -2.441 1.307 4.111 4.716
H10 -1.851 0.839 -1.110 0.806 8.522 -8.503
H11 -1.597 -0.755 -0.902 -0.479 1.513 0.153
H12 -3.093 -0.151 -0.210 2.760 1.834 -0.579
H13 -1.609 1.570 2.640 -1.269 -0.388 -1.902
H14 -2.199 2.218 1.031 -0.814 0.819 -0.012
H15 -3.091 0.895 1.883 -2.525 -1.253 0.158
H16 0.204 0.965 1.915 0.872 3.150 5.781
H17 0.421 -0.427 -1.730 0.366 -0.740 2.098
H18 0.439 -1.919 -0.727 -0.285 -0.557 0.928
H19 3.292 -0.365 0.219 0.124 8.647 16.898
H20 4.222 -1.022 -0.991 -2.775 1.199 2.117

# CC(=O)SCc1ccc(F)cc1

Energy above the relaxed shape: 2.022 eV

atom x y z Fx Fy Fz
C1 2.281 -0.745 2.925 1.131 -1.551 -0.635
C2 0.932 -0.366 2.398 3.083 2.142 -1.321
O3 0.035 -1.089 2.236 -2.869 -2.227 0.257
S4 0.979 1.275 1.641 -0.579 -0.048 0.067
C5 -0.690 1.255 0.926 -2.166 1.324 0.835
C6 -0.872 0.589 -0.420 2.878 5.440 -0.308
C7 -0.348 1.404 -1.520 -1.651 -4.761 -1.929
C8 -0.369 0.690 -2.809 1.280 5.110 -0.528
C9 -0.864 -0.586 -3.005 0.474 3.970 7.548
F10 -0.884 -1.055 -4.121 -0.243 -3.361 -6.555
C11 -1.291 -1.225 -1.859 -0.823 -3.697 -1.038
C12 -1.308 -0.658 -0.588 0.294 -0.732 -2.706
H13 2.849 -1.399 2.119 -1.434 1.110 1.555
H14 2.920 0.134 3.043 -0.194 -0.201 0.470
H15 2.115 -1.357 3.842 0.537 0.561 -0.596
H16 -1.083 2.364 0.950 0.988 -2.020 -0.357
H17 -1.368 0.742 1.633 0.579 0.179 0.039
H18 -0.027 2.429 -1.470 0.101 0.008 0.267
H19 -0.022 1.360 -3.760 -0.817 -1.955 2.229
H20 -1.557 -2.348 -2.031 0.190 2.108 0.629
H21 -1.578 -1.235 0.206 -0.760 -1.400 2.076

# O=C[C@H](/C=C\Br)c1ccco1

Energy above the relaxed shape: 4.237 eV

atom x y z Fx Fy Fz
O1 -1.384 -2.903 0.429 4.488 3.539 3.519
C2 -0.571 -2.035 0.994 -2.905 -1.170 -3.740
C3 -0.795 -0.496 0.544 6.082 -2.839 1.549
C4 -1.752 -0.338 -0.394 -4.065 5.738 1.090
C5 -2.627 0.661 -0.464 -1.925 2.079 0.357
Br6 -2.690 2.188 0.839 0.285 -1.192 -0.726
C7 0.540 0.125 0.071 -3.088 -4.151 0.505
C8 1.306 1.041 0.533 -3.177 5.575 8.402
C9 2.397 1.113 -0.179 9.046 6.519 -0.403
C10 2.278 0.280 -1.149 4.487 -4.778 -5.383
O11 1.261 -0.459 -0.889 -4.586 -3.369 -2.363
H12 0.406 -2.157 1.614 -1.816 -0.647 -0.744
H13 -1.128 0.027 1.345 -0.264 1.663 3.041
H14 -1.880 -0.931 -1.102 -0.820 -5.598 -6.131
H15 -3.524 0.883 -1.141 1.893 -0.909 0.758
H16 1.045 1.682 1.467 0.519 -1.164 -1.946
H17 3.359 1.823 -0.065 -2.712 -1.616 -0.113
H18 2.949 -0.293 -1.994 -1.442 2.320 2.325

# C=C[C@H](CC)S/C=C\C#CC

Energy above the relaxed shape: 4.429 eV

atom x y z Fx Fy Fz
C1 0.373 -3.041 0.629 -0.348 -4.869 3.554
C2 -0.231 -2.386 -0.298 -0.979 4.209 -0.582
C3 -1.032 -1.125 -0.026 8.853 -0.010 9.198
C4 -2.185 -0.939 -0.590 -6.833 0.633 -8.309
C5 -3.175 -2.017 -0.381 -1.721 -2.649 -0.881
S6 0.049 0.420 -0.304 -0.017 -0.398 0.259
C7 1.266 0.224 0.942 3.380 0.770 -0.097
C8 2.357 1.210 1.126 -2.810 -5.963 1.119
C9 2.281 2.428 0.530 1.110 -6.456 3.621
C10 2.104 3.410 -0.010 0.312 11.616 -5.405
C11 2.238 4.851 -0.689 1.193 -4.214 -2.698
H12 0.846 -3.979 0.325 0.829 0.621 -0.088
H13 -0.022 -3.230 1.679 0.535 1.240 -1.162
H14 0.242 -2.354 -1.231 0.089 -0.495 -1.806
H15 -1.142 -0.977 1.223 0.238 -0.913 -2.873
H16 -2.680 -0.031 -0.435 -0.273 1.635 0.518
H17 -1.880 -0.906 -1.744 -1.174 -0.022 1.537
H18 -4.175 -1.920 -0.948 1.709 0.165 0.725
H19 -2.735 -3.025 -0.688 -0.639 1.194 0.442
H20 -3.431 -2.094 0.676 0.016 -0.041 0.085
H21 1.384 -0.871 1.273 -0.075 1.930 -0.146
H22 3.216 0.835 1.735 -0.887 0.724 -0.539
H23 1.853 5.570 -0.072 -1.161 1.676 1.443
H24 3.357 5.213 -0.999 -2.716 -1.495 0.742
H25 1.565 4.664 -1.619 1.371 1.109 1.340